## Bonds broken and formed (calculated, isolated molecules, 298.15 K, bond dissociation enthalpies in kJ/mol, ±2 kJ/mol)

CC(=O)CCC(C(=O)O)C(C)C + CCl -> CCC(C)=O + CC(C)C(CCl)C(=O)O
Broken: C-C in CC(=O)CCC(C(=O)O)C(C)C 355.7, C-Cl in CCl 349.7
Formed: C-C in CCC(C)=O 353.8, C-Cl in CC(C)C(CCl)C(=O)O 352.1
ΔH = 705.4 - 705.9 = -0.5 kJ/mol